**Deprotonation enthalpies, calculated (gas phase, 298.15 K, from a machine-learned potential, ±2 kJ/mol)**

CN(C)CCc1cccc(CN)c1

ion formed: atom, deprotonation enthalpy (kJ/mol)
- CN(C)CCc1cccc(C[NH-])c1: N, 1634

C=CCNC(=O)NCBr

- C=CC[N-]C(=O)NCBr: N, 1444

Nc1nccc(F)n1

- [NH-]c1nccc(F)n1: N, 1485